Calculated conformers (isolated molecules, atoms numbered as in the SMILES, hydrogens last, ±0.4 kJ/mol)

CNC[C@@H](C[N+](=O)[O-])[C@@H]1C[C@@H]1C(=O)Nc1nn(C)nc1F:

conformer	shape	energy above the lowest (kJ/mol)
1	C1-N2-C3-C4 -83°; N2-C3-C4-C5 169°; C3-C4-C5-N6 -180°; C4-C5-N6-O7 68°; C3-C4-C9-C10 155°	0.00
2	C1-N2-C3-C4 56°; N2-C3-C4-C5 53°; C3-C4-C5-N6 57°; C4-C5-N6-O7 85°; C3-C4-C9-C10 150°	0.03
3	C1-N2-C3-C4 164°; N2-C3-C4-C5 50°; C3-C4-C5-N6 59°; C4-C5-N6-O7 89°; C3-C4-C9-C10 151°	0.60
4	C1-N2-C3-C4 -180°; N2-C3-C4-C5 63°; C3-C4-C5-N6 -178°; C4-C5-N6-O7 66°; C3-C4-C9-C10 147°	1.19
5	C1-N2-C3-C4 -83°; N2-C3-C4-C5 165°; C3-C4-C5-N6 -63°; C4-C5-N6-O7 -56°; C3-C4-C9-C10 154°	4.48

CNC[C@@H](C[N+](=O)[O-])[C@@H]1C[C@H]1C(=O)Nc1nn(C)nc1F:

conformer	shape	energy above the lowest (kJ/mol)
1	C1-N2-C3-C4 175°; N2-C3-C4-C5 170°; C3-C4-C5-N6 -63°; C4-C5-N6-O7 -62°; C3-C4-C9-C10 164°	0.00
2	C1-N2-C3-C4 -65°; N2-C3-C4-C5 167°; C3-C4-C5-N6 -64°; C4-C5-N6-O7 124°; C3-C4-C9-C10 157°	8.33
3	C1-N2-C3-C4 -171°; N2-C3-C4-C5 -172°; C3-C4-C5-N6 -60°; C4-C5-N6-O7 117°; C3-C4-C9-C10 162°	10.19
4	C1-N2-C3-C4 -178°; N2-C3-C4-C5 59°; C3-C4-C5-N6 -178°; C4-C5-N6-O7 64°; C3-C4-C9-C10 150°	14.97
5	C1-N2-C3-C4 176°; N2-C3-C4-C5 -50°; C3-C4-C5-N6 70°; C4-C5-N6-O7 -131°; C3-C4-C9-C10 50°; hydrogen bond N2-H···N16 2.25 Å	16.06

C=Cc1cscc1O:

conformer	shape	energy above the lowest (kJ/mol)
1	C1-C2-C3-C4 -180°; C6-C7-O8-H14 1°	0.00
2	C1-C2-C3-C4 1°; C6-C7-O8-H14 1°	1.82
3	C1-C2-C3-C4 -33°; C6-C7-O8-H14 165°	4.99

O/N=C/c1cc(OC[C@@]2(F)CCOCO2)ccn1:

conformer	shape	energy above the lowest (kJ/mol)
1	H19-O1-N2-C3 180°; N2-C3-C4-C5 0°; C5-C6-O7-C8 2°; C6-O7-C8-C9 177°; O7-C8-C9-F10 -67°; C8 on C9 equatorial; F10 on C9 axial	0.00
2	H19-O1-N2-C3 -180°; N2-C3-C4-C5 3°; C5-C6-O7-C8 -5°; C6-O7-C8-C9 94°; O7-C8-C9-F10 -72°; C8 on C9 equatorial; F10 on C9 axial	4.31
3	H19-O1-N2-C3 179°; N2-C3-C4-C5 -1°; C5-C6-O7-C8 179°; C6-O7-C8-C9 -180°; O7-C8-C9-F10 -175°; C8 on C9 equatorial; F10 on C9 axial	4.86
4	H19-O1-N2-C3 -180°; N2-C3-C4-C5 1°; C5-C6-O7-C8 0°; C6-O7-C8-C9 180°; O7-C8-C9-F10 58°; C8 on C9 equatorial; F10 on C9 axial	8.78
5	H19-O1-N2-C3 -180°; N2-C3-C4-C5 0°; C5-C6-O7-C8 179°; C6-O7-C8-C9 -177°; O7-C8-C9-F10 59°; C8 on C9 equatorial; F10 on C9 axial	12.26